Calculated heats of reaction (gas phase, 298.15 K, ±3 kJ/mol)

reaction: type | heat of reaction (kJ/mol) | Gibbs energy of reaction (kJ/mol) | log10 K
CCC=CC(=O)CCO + 1,3-butadiene, C=CC=C ⇌ CCC1CC=CCC1C(=O)CCO: Diels-Alder reaction with 1,3-butadiene | -150 | -87 | 15.2
CCC=CC(=O)CCO + hydrogen bromide, Br ⇌ CCC(Br)CC(=O)CCO: addition of hydrogen bromide to the C=C bond | -57 | -9 | 1.7
CCC=CC(=O)CCO + hydrogen, [H][H] ⇌ CCCCC(=O)CCO: hydrogenation of the C=C bond | -112 | -77 | 13.5
CCC=CC(=O)CCO + hydrogen bromide, Br ⇌ CCCC(Br)C(=O)CCO: addition of hydrogen bromide to the C=C bond | -53 | -8 | 1.4
CCC=CC(=O)CCO + bromine, BrBr ⇌ CCC(Br)C(Br)C(=O)CCO: addition of bromine to the C=C bond | -98 | -48 | 8.4
CCC=CC(=O)CCO + hydrogen chloride, Cl ⇌ CCCC(Cl)C(=O)CCO: addition of hydrogen chloride to the C=C bond | -44 | 1 | -0.1
CCC=CC(=O)CCO + methane, C ⇌ CCC=CC(=O)CC + methanol, CO: exchange of groups with methane | 33 | 23 | -4.0
CCC=CC(=O)CCO + water, O ⇌ CCC=CC(O)(O)CCO: hydration of the carbonyl group | -9 | 40 | -6.9
CCC=CC(=O)CN(C)C + methane, C ⇌ C=CC(=O)CN(C)C + propane, CCC: exchange of groups with methane | 26 | 18 | -3.2
CCC=CC(=O)CN(C)C + water, O ⇌ CCC=CC(O)(O)CN(C)C: hydration of the carbonyl group | -22 | 27 | -4.8
CCC=CC(=O)CN(C)C + hydrogen, [H][H] ⇌ CCCCC(=O)CN(C)C: hydrogenation of the C=C bond | -112 | -77 | 13.5
CCC=CC(=O)CN(C)C + hydrogen, [H][H] ⇌ CCC=CC(O)CN(C)C: hydrogenation of the C=O bond | -61 | -24 | 4.3
CCC=CC(=O)CN(C)C + hydrogen bromide, Br ⇌ CCC(Br)CC(=O)CN(C)C: addition of hydrogen bromide to the C=C bond | -65 | -19 | 3.3
CCC=CC(=O)CN(C)C + chlorine, ClCl ⇌ CCC=CC(=O)C(Cl)N(C)C + hydrogen chloride, Cl: chlorination of a saturated carbon | -135 | -133 | 23.3
CCC=CC(=O)CN(C)C + hydrogen bromide, Br ⇌ CCCC(Br)C(=O)CN(C)C: addition of hydrogen bromide to the C=C bond | -58 | -11 | 1.9
CCC=CC(=O)CN(C)C + water, O ⇌ CCCC(O)C(=O)CN(C)C: addition of water to the C=C bond | -42 | 6 | -1.1